One bond to hydrogen stretched or pressed: computed positions (bohr) and forces (hartree/bohr, ±0.00018); atoms in the order of the SMILES, hydrogens last

molecule             bond    relaxed length (bohr)  length (bohr)  force on H, away from its neighbour (hartree/bohr)  energy above the relaxed shape (hartree)
C=C[C@@H]1C[C@@H]1C  C3–H10  2.043                  1.880          0.0750                                              0.0057
C=CCN(C)C(=O)CCF     C5–H16  2.060                  2.677          -0.0852                                             0.0358
C#CC[C@@](C)(N)C#N   N6–H15  1.916                  1.686          0.1529                                              0.0153
C[C@@H](O)F          C2–H8   2.064                  1.898          0.0712                                              0.0054

**C=C[C@@H]1C[C@@H]1C**

atom  x (bohr)  y (bohr)  z (bohr)  Fx (hartree/bohr)  Fy (hartree/bohr)  Fz (hartree/bohr)
C1    -0.264    3.371     -3.563    0.0004             -0.0005            0.0004
C2    0.536     1.657     -1.895    0.0011             -0.0008            -0.0006
C3    -0.607    1.282     0.612     0.0530             -0.0464            -0.0161
C4    1.012     0.452     2.818     0.0001             -0.0009            -0.0002
C5    -0.898    -1.334    1.739     0.0014             0.0002             -0.0002
C6    -0.071    -3.661    0.329     -0.0002            -0.0001            0.0005
H7    0.640     3.586     -5.380    0.0000             0.0000             0.0001
H8    -1.839    4.602     -3.141    -0.0004            0.0004             -0.0001
H9    2.128     0.467     -2.385    0.0002             0.0000             -0.0002
H10   -1.991    2.488     1.019     -0.0552            0.0480             0.0166
H11   0.660     1.308     4.636     0.0000             0.0002             0.0000
H12   2.976     0.065     2.412     0.0001             -0.0001            0.0000
H13   -2.600    -1.572    2.844     -0.0003            0.0000             0.0001
H14   -1.448    -4.192    -1.106    -0.0001            -0.0001            -0.0002
H15   1.738     -3.375    -0.606    0.0001             0.0000             -0.0001
H16   0.146     -5.247    1.626     0.0001             0.0001             -0.0001

**C=CCN(C)C(=O)CCF**

atom  x (bohr)  y (bohr)  z (bohr)  Fx (hartree/bohr)  Fy (hartree/bohr)  Fz (hartree/bohr)
C1    3.883     1.097     -2.238    -0.0004            0.0000             -0.0004
C2    3.274     2.610     -0.326    -0.0004            -0.0002            -0.0001
C3    1.483     1.927     1.777     0.0007             0.0015             0.0002
N4    0.644     -0.672    1.747     0.0097             -0.0040            0.0038
C5    2.310     -2.512    2.914     0.0587             0.0092             -0.0299
C6    -1.410    -1.485    0.427     -0.0017            -0.0021            -0.0028
O7    -1.980    -3.719    0.266     0.0005             0.0010             0.0005
C8    -3.005    0.522     -0.847    0.0003             0.0006             0.0003
C9    -5.105    -0.690    -2.354    0.0003             0.0000             -0.0008
F10   -6.501    1.219     -3.503    0.0000             -0.0001            0.0002
H11   5.172     1.711     -3.695    0.0002             0.0002             -0.0001
H12   3.113     -0.792    -2.393    0.0001             0.0002             0.0002
H13   4.081     4.490     -0.213    -0.0001            -0.0001            0.0001
H14   -0.139    3.195     1.728     0.0000             -0.0002            0.0002
H15   2.411     2.265     3.590     -0.0001            -0.0003            -0.0003
H16   4.766     -2.341    1.863     -0.0779            -0.0061            0.0341
H17   2.427     -2.172    4.943     0.0063             0.0016             -0.0028
H18   1.545     -4.382    2.577     0.0044             -0.0005            -0.0031
H19   -3.825    1.781     0.568     0.0001             -0.0002            -0.0001
H20   -1.839    1.682     -2.092    -0.0001            -0.0002            0.0002
H21   -6.369    -1.774    -1.156    -0.0004            -0.0003            0.0003
H22   -4.367    -1.916    -3.828    0.0000             0.0001             0.0002

**C#CC[C@@](C)(N)C#N**

atom  x (bohr)  y (bohr)  z (bohr)  Fx (hartree/bohr)  Fy (hartree/bohr)  Fz (hartree/bohr)
C1    -4.103    3.561     -1.835    -0.0001            0.0002             -0.0001
C2    -2.826    2.437     -0.323    0.0002             -0.0005            0.0003
C3    -1.234    1.018     1.428     -0.0008            -0.0001            0.0002
C4    0.765     -0.588    0.065     0.0007             -0.0026            0.0020
C5    2.302     -2.070    1.998     0.0000             0.0007             0.0004
N6    -0.526    -2.355    -1.598    0.0860             -0.0720            0.0965
C7    2.498     1.117     -1.338    0.0001             0.0002             -0.0006
N8    3.875     2.391     -2.461    0.0000             -0.0001            0.0001
H9    -5.231    4.581     -3.144    0.0000             0.0000             -0.0001
H10   -2.398    -0.279    2.529     0.0003             0.0003             -0.0002
H11   -0.299    2.312     2.729     0.0001             0.0000             -0.0001
H12   3.269     -0.797    3.292     0.0002             -0.0001            0.0000
H13   3.713     -3.231    1.054     0.0000             0.0001             -0.0001
H14   1.031     -3.295    3.051     0.0000             0.0000             0.0000
H15   -1.457    -1.515    -2.725    -0.0870            0.0751             -0.1009
H16   0.745     -3.403    -2.569    0.0003             -0.0012            0.0025

**C[C@@H](O)F**

atom  x (bohr)  y (bohr)  z (bohr)  Fx (hartree/bohr)  Fy (hartree/bohr)  Fz (hartree/bohr)
C1    -0.765    1.064     -1.432    -0.0017            0.0005             0.0009
C2    0.417     -0.797    0.349     -0.0558            0.0297             0.0234
O3    0.873     0.387     2.630     -0.0002            0.0012             0.0018
F4    -1.248    -2.791    0.730     -0.0021            -0.0017            0.0004
H5    -2.502    1.777     -0.596    0.0004             0.0002             -0.0002
H6    0.521     2.631     -1.759    0.0003             0.0002             -0.0001
H7    -1.195    0.148     -3.218    -0.0001            -0.0002            -0.0003
H8    1.993     -1.589    -0.351    0.0592             -0.0298            -0.0259
H9    1.771     -0.759    3.710     0.0000             0.0000             0.0000